Reaction enthalpies from bond strengths, computed (gas phase, 298.15 K, bond dissociation enthalpies in kcal/mol, ±0.5 kcal/mol)

CC12CCSC1CCO2 + [H][H] -> C + C1CC2SCCC2O1: ΔH -7.8 kcal/mol
  broken: C-C in CC12CCSC1CCO2 88.4, H-H in [H][H] 104.1
  formed: C-H in C 104.7, C-H in C1CC2SCCC2O1 95.6